Computed forces (±9 meV/Å), one bond to hydrogen stretched or pressed. Atoms in the order of the SMILES, hydrogens last

molecule                     bond     relaxed length (Å)  length (Å)  force on H, away from its neighbour (meV/Å)  energy above the relaxed shape (meV)
C=C[C@H](OC/C=C/Br)C(C)(C)C  C12–H27  1.091               1.200       -2633                                        161